Electron affinities of radicals, computed (gas phase, 298.15 K, ±0.5 kcal/mol)

radical: anion; electron affinity (kcal/mol)
[C]#CCC1C=COC1: [C-]#CCC1C=COC1; 70.1